Calculated positions (Å) and forces (eV/Å, ±0.009), distorted molecules. Atoms in the order of the SMILES, hydrogens last

# C=C[C@H](S)N/C=C\C(F)F

Energy above the relaxed shape: 0.256 eV

atom  x (Å)   y (Å)   z (Å)   Fx (eV/Å)  Fy (eV/Å)  Fz (eV/Å)
C1    1.367   0.990   -2.290  0.196      0.241      -0.507
C2    1.965   1.111   -1.114  0.945      0.218      0.389
C3    1.366   0.801   0.205   -1.331     0.848      1.386
S4    2.424   -0.307  1.185   0.383      0.770      1.228
N5    0.005   0.331   0.113   0.319      -1.684     -2.500
C6    -0.817  0.310   1.197   -0.944     -1.080     -0.134
C7    -1.923  -0.453  1.399   1.050      0.487      -1.122
C8    -2.505  -1.452  0.457   -0.204     0.231      1.144
F9    -2.836  -2.567  1.172   -0.110     -0.225     -0.022
F10   -1.619  -1.840  -0.476  0.407      -0.217     -0.697
H11   1.912   1.239   -3.201  -0.259     -0.162     0.278
H12   0.332   0.698   -2.368  -0.071     -0.028     -0.090
H13   3.014   1.419   -1.016  -0.441     -0.082     -0.324
H14   1.300   1.722   0.871   0.419      -0.870     -0.851
H15   2.576   -1.251  0.311   0.041      -0.830     -0.977
H16   -0.082  -0.490  -0.566  -0.023     1.679      1.564
H17   -0.552  1.010   1.950   0.183      0.483      0.589
H18   -2.476  -0.282  2.278   -0.567     0.122      0.817
H19   -3.420  -1.135  -0.038  0.009      0.099      -0.172

# Cc1ccc(-c2cccc(C3CC3)c2)cc1

Energy above the relaxed shape: 1.901 eV

atom  x (Å)   y (Å)   z (Å)   Fx (eV/Å)  Fy (eV/Å)  Fz (eV/Å)
C1    2.895   -3.311  2.981   -0.026     0.033      -0.005
C2    1.924   -2.361  2.337   0.024      0.019      0.079
C3    1.485   -2.565  1.030   0.001      0.125      -0.066
C4    0.612   -1.675  0.419   -0.122     0.058      -0.318
C5    0.145   -0.547  1.099   1.797      -2.166     3.228
C6    -0.820  0.334   0.719   1.607      2.213      -11.515
C7    -1.844  0.968   1.167   -2.712     0.553      4.365
C8    -2.706  1.861   0.547   -0.208     0.753      -1.476
C9    -2.521  2.204   -0.789  -0.754     0.135      1.204
C10   -1.471  1.653   -1.524  1.333      -1.132     0.349
C11   -1.278  2.050   -2.941  0.043      0.008      -0.046
C12   0.114   2.262   -3.485  -0.013     0.054      -0.058
C13   -0.693  1.086   -3.940  -0.018     -0.005     -0.044
C14   -0.614  0.755   -0.889  -1.031     -0.323     2.873
C15   0.579   -0.346  2.410   0.763      -0.585     0.534
C16   1.454   -1.239  3.017   0.110      0.098      0.097
H17   2.678   -4.340  2.702   0.003      -0.026     -0.006
H18   3.917   -3.092  2.668   -0.009     -0.003     0.001
H19   2.856   -3.234  4.066   0.002      -0.003     0.004
H20   1.820   -3.439  0.486   -0.010     0.034      -0.011
H21   0.267   -1.868  -0.588  -0.057     -0.024     0.022
H22   -2.003  0.687   2.199   -0.792     0.384      0.543
H23   -3.529  2.289   1.102   0.080      -0.067     0.018
H24   -3.193  2.906   -1.266  -0.019     -0.012     0.034
H25   -2.039  2.719   -3.320  -0.011     0.009      -0.006
H26   0.263   3.076   -4.178  -0.001     -0.021     0.007
H27   0.930   2.085   -2.802  -0.005     -0.010     0.023
H28   -0.420  0.108   -3.573  -0.007     0.010      0.020
H29   -1.093  1.101   -4.942  0.002      0.004      -0.003
H30   0.223   0.332   -1.431  0.062      -0.070     0.167
H31   0.244   0.527   2.954   -0.039     -0.024     -0.005
H32   1.783   -1.057  4.033   0.006      -0.023     -0.008